Isomers, calculated (isolated molecules, 298.15 K)

**C10H9NO (±0.2 kcal/mol)**

isomer: ΔH relative to the lowest isomer listed (kcal/mol)
CO/C=C/c1cccc(C#N)c1: 0.0
CO/C=C\c1cccc(C#N)c1: 0.2

**C7H8F3NO3 (±0.2 kcal/mol)**

CC(=O)CCC(=O)O/N=C/C(F)(F)F: 0.0
CC(=O)CCC(=O)O/N=C\C(F)(F)F: 1.8

**C12H12F3N (±0.3 kcal/mol)**

C=CC/C=N/Cc1ccc(C(F)(F)F)cc1: 0.0
C=CC/C=N\Cc1ccc(C(F)(F)F)cc1: 2.9

**C5H10N2O (±0.18 kcal/mol)**

C/N=C(\N)C[C@H]1CO1: 0.0
C/N=C(/N)C[C@H]1CO1: 2.9

**C10H16ClNO3S (±0.3 kcal/mol)**

COC(=O)[C@]1(/C=N/O)CCC[C@@H](Cl)SCC1: 0.0
COC(=O)[C@]1(/C=N\O)CCC[C@H](Cl)SCC1: 0.5
COC(=O)[C@]1(/C=N/O)CCC[C@H](Cl)SCC1: 0.5
COC(=O)[C@]1(/C=N\O)CCC[C@@H](Cl)SCC1: 1.4

**C7H9N (±0.4 kcal/mol)**

aminomethylbenzene, NCc1ccccc1: 0.0
NC1C=CC=CC=C1: 29.0
CCC1=C[C@H](C#N)C1: 34.0
C#CC/C=N/CC=C: 68.3

**C13H17O2P (±0.7 kcal/mol)**

Cc1ccc(/C(O)=C/C(=O)CP(C)C)cc1: 0.0
Cc1ccc(COC(=O)/C=C/P(C)C)cc1: 10.9
C=C[C@H](OC(=O)CP(C)C)c1ccccc1: 11.6
C=CO[C@H](/C=C/P(C)C)Oc1ccccc1: 48.5
C=C[C@H](O/C=C\Oc1ccccc1)P(C)C: 56.0

**C15H13Cl (±0.3 kcal/mol)**

C/C=C/c1cccc(-c2ccc(Cl)cc2)c1: 0.0
C/C=C\c1cccc(-c2ccc(Cl)cc2)c1: 1.8